Calculated conformers (isolated molecules, atoms numbered as in the SMILES, hydrogens last, machine-learned potential, ±0.4 kJ/mol)

CC(=O)O[C@H]1C[C@@H](C2CC2)CO1:

| conformer | shape | relative energy (kJ/mol) |
| --- | --- | --- |
| 1 | C1-C2-O4-C5 179°; C2-O4-C5-C6 84°; C6-C7-C8-C9 -156° | 0.00 |
| 2 | C1-C2-O4-C5 176°; C2-O4-C5-C6 161°; C6-C7-C8-C9 -159° | 0.22 |
| 3 | C1-C2-O4-C5 177°; C2-O4-C5-C6 78°; C6-C7-C8-C9 -159° | 0.71 |
| 4 | C1-C2-O4-C5 -177°; C2-O4-C5-C6 -60°; C6-C7-C8-C9 -158° | 5.92 |

CC(=O)O[C@H]1C[C@@H](Cc2ccccc2)CO1:

| conformer | shape | relative energy (kJ/mol) |
| --- | --- | --- |
| 1 | C1-C2-O4-C5 178°; C2-O4-C5-C6 78°; C6-C7-C8-C9 54°; C7-C8-C9-C10 -91° | 0.00 |
| 2 | C1-C2-O4-C5 179°; C2-O4-C5-C6 82°; C6-C7-C8-C9 -62°; C7-C8-C9-C10 -77° | 0.75 |
| 3 | C1-C2-O4-C5 175°; C2-O4-C5-C6 162°; C6-C7-C8-C9 -63°; C7-C8-C9-C10 -75° | 2.07 |
| 4 | C1-C2-O4-C5 178°; C2-O4-C5-C6 82°; C6-C7-C8-C9 -177°; C7-C8-C9-C10 -102° | 2.45 |

CC(=O)O[C@H]1C[C@@H](Cl)CO1:

| conformer | shape | relative energy (kJ/mol) |
| --- | --- | --- |
| 1 | C1-C2-O4-C5 -179°; C2-O4-C5-C6 79° | 0.00 |
| 2 | C1-C2-O4-C5 178°; C2-O4-C5-C6 78° | 0.88 |
| 3 | C1-C2-O4-C5 179°; C2-O4-C5-C6 77° | 0.90 |
| 4 | C1-C2-O4-C5 -178°; C2-O4-C5-C6 -62° | 8.13 |
| 5 | C1-C2-O4-C5 -7°; C2-O4-C5-C6 173° | 20.50 |

CC(=O)O[C@H]1C[C@@H](O)CO1:

| conformer | shape | relative energy (kJ/mol) |
| --- | --- | --- |
| 1 | C1-C2-O4-C5 178°; C2-O4-C5-C6 87°; C6-C7-O8-H18 52° | 0.00 |
| 2 | C1-C2-O4-C5 -178°; C2-O4-C5-C6 -56°; C6-C7-O8-H18 60°; hydrogen bond O8-H···O3 1.96 Å | 3.64 |
| 3 | C1-C2-O4-C5 -177°; C2-O4-C5-C6 -58°; C6-C7-O8-H18 45°; hydrogen bond O8-H···O3 1.84 Å | 5.42 |
| 4 | C1-C2-O4-C5 179°; C2-O4-C5-C6 79°; C6-C7-O8-H18 -70° | 8.00 |
| 5 | C1-C2-O4-C5 -12°; C2-O4-C5-C6 178°; C6-C7-O8-H18 46° | 14.55 |